Isomers of C14H14F3N3OS (calculated, isolated molecules, 298.15 K, from a machine-learned potential, ±1.3 kJ/mol)

{"isomer": "CSc1cc(/N=C(\\c2ccno2)N(C)C)cc(C(F)(F)F)c1", "delta_h_relative_to_the_lowest_isomer_listed_kj_per_mol": 0}
{"isomer": "CSc1cc(/N=C(/c2ccno2)N(C)C)cc(C(F)(F)F)c1", "delta_h_relative_to_the_lowest_isomer_listed_kj_per_mol": 18}